Relaxed molecules: calculated positions (Å); atoms in the order of the SMILES, hydrogens last

CP(C)/C=C/[C@@H](C=O)[Si](C)(C)C:

atom	x (Å)	y (Å)	z (Å)
C1	1.172	-3.850	-1.652
P2	0.026	-3.085	-0.433
C3	1.026	-3.376	1.084
C4	0.429	-1.340	-0.703
C5	-0.520	-0.422	-0.921
C6	-0.264	1.036	-1.107
C7	-1.233	1.709	-2.020
O8	-2.373	1.345	-2.205
Si9	-0.412	1.896	0.606
C10	-0.395	3.746	0.357
C11	-2.016	1.352	1.375
C12	1.053	1.365	1.627
H13	2.187	-3.460	-1.557
H14	0.809	-3.659	-2.660
H15	1.192	-4.928	-1.496
H16	1.049	-4.443	1.303
H17	0.565	-2.867	1.930
H18	2.051	-3.018	0.969
H19	1.476	-1.035	-0.682
H20	-1.561	-0.724	-0.946
H21	0.756	1.233	-1.448
H22	-0.859	2.628	-2.505
H23	0.496	4.072	-0.182
H24	-0.401	4.255	1.322
H25	-1.269	4.085	-0.200
H26	-2.851	1.526	0.694
H27	-1.997	0.289	1.616
H28	-2.207	1.905	2.296
H29	1.990	1.710	1.190
H30	0.982	1.780	2.634
H31	1.097	0.279	1.713

N/C=C\C(=O)CC(F)F:

atom	x (Å)	y (Å)	z (Å)
N1	-1.031	1.261	2.311
C2	-0.754	1.882	1.160
C3	-0.136	1.301	0.088
C4	0.272	-0.073	0.116
O5	0.103	-0.816	1.090
C6	0.970	-0.641	-1.108
C7	0.383	-1.975	-1.482
F8	-0.878	-1.800	-1.966
F9	1.113	-2.539	-2.481
H10	-0.775	0.286	2.385
H11	-1.505	1.740	3.051
H12	-1.054	2.921	1.105
H13	0.034	1.894	-0.795
H14	0.906	0.024	-1.967
H15	2.020	-0.791	-0.857
H16	0.331	-2.671	-0.650

C=C[C@@H](OC(C)=O)c1ccc(OC)cc1:

atom	x (Å)	y (Å)	z (Å)
C1	0.624	-1.030	-3.691
C2	-0.098	-1.310	-2.609
C3	0.397	-1.280	-1.196
O4	1.790	-0.904	-1.219
C5	2.528	-1.322	-0.173
C6	3.926	-0.787	-0.264
O7	2.106	-2.022	0.711
C8	-0.381	-0.319	-0.331
C9	-0.644	0.982	-0.772
C10	-1.326	1.875	0.031
C11	-1.768	1.481	1.297
O12	-2.431	2.428	2.010
C13	-2.883	2.059	3.299
C14	-1.518	0.189	1.748
C15	-0.820	-0.698	0.928
H16	1.666	-0.755	-3.615
H17	0.179	-1.077	-4.673
H18	-1.143	-1.578	-2.704
H19	0.326	-2.277	-0.760
H20	4.346	-1.006	-1.243
H21	3.900	0.294	-0.147
H22	4.533	-1.229	0.517
H23	-0.309	1.290	-1.753
H24	-1.533	2.884	-0.298
H25	-3.380	2.934	3.702
H26	-3.589	1.230	3.247
H27	-2.048	1.784	3.944
H28	-1.845	-0.137	2.723
H29	-0.602	-1.695	1.288

C=CC[C@@H](CO)C(F)F:

atom	x (Å)	y (Å)	z (Å)
C1	-1.974	0.095	2.189
C2	-0.803	-0.223	1.637
C3	-0.648	-0.707	0.229
C4	0.044	0.315	-0.682
C5	1.402	0.746	-0.160
O6	2.195	-0.424	0.011
C7	0.182	-0.256	-2.074
F8	0.724	0.672	-2.913
F9	-1.045	-0.562	-2.578
H10	-2.896	0.007	1.630
H11	-2.041	0.440	3.209
H12	0.101	-0.136	2.229
H13	-1.630	-0.935	-0.186
H14	-0.064	-1.630	0.225
H15	-0.583	1.206	-0.766
H16	1.868	1.429	-0.872
H17	1.276	1.272	0.789
H18	3.094	-0.156	0.205
H19	0.800	-1.151	-2.119

FC(F)(F)O/C=C/C=C/c1ccco1:

atom	x (Å)	y (Å)	z (Å)
F1	2.238	3.756	-2.546
C2	1.435	3.115	-3.398
F3	1.951	3.195	-4.606
F4	0.266	3.759	-3.386
O5	1.300	1.812	-3.087
C6	0.773	1.549	-1.832
C7	0.598	0.285	-1.445
C8	0.058	-0.043	-0.148
C9	-0.127	-1.307	0.278
C10	-0.663	-1.658	1.567
C11	-0.911	-2.864	2.155
C12	-1.448	-2.582	3.448
C13	-1.485	-1.232	3.550
O14	-1.011	-0.649	2.416
H15	0.532	2.410	-1.228
H16	0.871	-0.515	-2.122
H17	-0.208	0.776	0.510
H18	0.132	-2.140	-0.363
H19	-0.732	-3.828	1.713
H20	-1.763	-3.285	4.198
H21	-1.804	-0.558	4.324

CN(C)[C@@H]1CC[C@H](c2ccc(N)cc2)C1=O:

atom	x (Å)	y (Å)	z (Å)
C1	1.911	-1.994	-1.237
N2	0.826	-2.146	-0.276
C3	0.347	-3.518	-0.306
C4	1.266	-1.741	1.061
C5	0.167	-1.879	2.112
C6	-0.808	-0.746	1.773
C7	0.109	0.439	1.440
C8	-0.403	1.419	0.419
C9	-0.516	2.774	0.712
C10	-0.980	3.681	-0.233
C11	-1.341	3.248	-1.507
N12	-1.751	4.162	-2.485
C13	-1.221	1.890	-1.812
C14	-0.758	0.992	-0.862
C15	1.432	-0.217	1.022
O16	2.444	0.375	0.746
H17	2.273	-0.969	-1.248
H18	2.759	-2.654	-1.003
H19	1.542	-2.246	-2.230
H20	0.129	-3.788	-1.339
H21	1.094	-4.228	0.084
H22	-0.570	-3.627	0.266
H23	2.207	-2.235	1.345
H24	-0.296	-2.861	2.145
H25	0.616	-1.700	3.091
H26	-1.494	-0.520	2.587
H27	-1.398	-1.014	0.896
H28	0.343	0.987	2.357
H29	-0.236	3.131	1.694
H30	-1.056	4.731	0.017
H31	-2.155	5.005	-2.111
H32	-2.341	3.763	-3.196
H33	-1.483	1.541	-2.803
H34	-0.657	-0.056	-1.119